Computed deprotonation enthalpies of CC(=O)CC=CCC#N (isolated molecules, 298.15 K, machine-learned potential, ±0.02 eV):

ion formed: atom; deprotonation enthalpy (eV)
CC(=O)[CH-]C=CCC#N: C; 14.917
CC(=O)CC=C[CH-]C#N: C; 15.210
[CH2-]C(=O)CC=CCC#N: C; 15.435